## Computed enthalpies of isomers (isolated molecules, 298.15 K)

### C9H14 (±0.008 eV)

| isomer | enthalpy above the lowest of these (eV) |
| --- | --- |
| C=C[C@@H]1CC[C@H]1C1CC1 | 0.000 |
| C=C[C@@H]1CC[C@@H]1C1CC1 | 0.067 |

### C8H9NO3 (±0.01 eV)

| isomer | enthalpy above the lowest of these (eV) |
| --- | --- |
| CC#C/C=N\C(=O)COC(C)=O | 0.000 |
| CC#C/C=N/C(=O)COC(C)=O | 0.038 |

### C16H21F2NO2 (±0.013 eV)

| isomer | enthalpy above the lowest of these (eV) |
| --- | --- |
| COc1ccc(C(=O)[C@@H]2CCN[C@H](CC(F)F)C2)cc1C | 0.000 |
| COc1ccc(C(=O)[C@@H]2CCN[C@@H](CC(F)F)C2)cc1C | 0.103 |

### C10H11NO (±0.01 eV)

| isomer | enthalpy above the lowest of these (eV) |
| --- | --- |
| N#CC[C@H]1C=C[C@@H]([C@@H]2CO2)C=C1 | 0.000 |
| N#CC[C@H]1C=C[C@H]([C@@H]2CO2)C=C1 | 0.023 |

### C11H17ClO3S (±0.011 eV)

| isomer | enthalpy above the lowest of these (eV) |
| --- | --- |
| CO[C@@H]1C[C@@H]2[C@@H](C(=O)O)C[C@@H](Cl)CS[C@@H]2C1 | 0.000 |
| CO[C@@H]1C[C@@H]2[C@@H](C(=O)O)C[C@H](Cl)CS[C@@H]2C1 | 0.063 |
| CO[C@@H]1C[C@H]2[C@@H](C(=O)O)C[C@@H](Cl)CS[C@@H]2C1 | 0.117 |
| CO[C@@H]1C[C@@H]2[C@@H](C1)SC[C@@H](Cl)C[C@H]2C(=O)O | 0.122 |

### C4H9FO4S (±0.02 eV)

| isomer | enthalpy above the lowest of these (eV) |
| --- | --- |
| CS(=O)(=O)[C@@H](O)[C@H](O)CF | 0.000 |
| CO[C@@](O)(CF)S(C)(=O)=O | 0.376 |
| CS(=O)(=O)COCOCF | 0.647 |

### C7H11FO2 (±0.009 eV)

| isomer | enthalpy above the lowest of these (eV) |
| --- | --- |
| C=C(CO/C=C/CF)OC | 0.000 |
| C=C(CO/C=C\CF)OC | 0.048 |

### C11H10N4O4S (±0.013 eV)

| isomer | enthalpy above the lowest of these (eV) |
| --- | --- |
| NS(=O)(=O)c1cccc(OC(=O)/C=C/c2nc[nH]n2)c1 | 0.000 |
| NS(=O)(=O)c1cccc(OC(=O)/C=C\c2nc[nH]n2)c1 | 0.127 |